Bond dissociation enthalpies, computed (isolated molecules, 298.15 K, some bonds left out, from a machine-learned potential, ±1.8 kJ/mol)

C=C(C)CC(N)O

bond	radicals formed	bond dissociation enthalpy (kJ/mol)
C-C	[CH2]C(=C)C + N[CH]O	313
C-N	C=C(C)C[CH]O + [NH2]	369
C-H	[CH2]C(=C)CC(N)O + [H]	370
C-H	C=C(C)[CH]C(N)O + [H]	378
C-O	C=C(C)C[CH]N + [OH]	394
C-H	C=C(C)C[C](N)O + [H]	396
C-C	C=[C]CC(N)O + [CH3]	416
C-C	C=[C]C + [CH2]C(N)O	420
N-H	C=C(C)CC([NH])O + [H]	427
O-H	C=C(C)CC(N)[O] + [H]	444
C-H	[CH]=C(C)CC(N)O + [H]	468

C=CC(C)(N)O

bond	radicals formed	bond dissociation enthalpy (kJ/mol)
C-C	C=C[C](N)O + [CH3]	299
C-N	C=C[C](C)O + [NH2]	300
C-O	C=C[C](C)N + [OH]	330
C-C	[CH]=C + C[C](N)O	400
N-H	C=CC(C)([NH])O + [H]	426
C-H	[CH2]C(N)(O)C=C + [H]	434
O-H	C=CC(C)(N)[O] + [H]	439
C-H	C=[C]C(C)(N)O + [H]	458
C-H	[CH]=CC(C)(N)O + [H]	465

C=CCC(N)(O)Br

bond	radicals formed	bond dissociation enthalpy (kJ/mol)
C-Br	C=CC[C](N)O + [Br]	295
C-C	[CH2]C=C + N[C](O)Br	303
C-H	C=C[CH]C(N)(O)Br + [H]	381
C-N	C=CC[C](O)Br + [NH2]	386
C-O	C=CC[C](N)Br + [OH]	408
C-H	C=[C]CC(N)(O)Br + [H]	458
C-H	[CH]=CCC(N)(O)Br + [H]	473

C=CCC(N)(O)c1ccc(C#N)cc1

bond	radicals formed	bond dissociation enthalpy (kJ/mol)
C-C	[CH2]C=C + N#Cc1ccc([C](N)O)cc1	244
C-N	C=CC[C](O)c1ccc(C#N)cc1 + [NH2]	320
C-O	C=CC[C](N)c1ccc(C#N)cc1 + [OH]	344
C-H	C=C[CH]C(N)(O)c1ccc(C#N)cc1 + [H]	376
C-C	C=CC[C](N)O + N#Cc1cc[c]cc1	416
C-C	[CH]=C + [CH2]C(N)(O)c1ccc(C#N)cc1	429
N-H	C=CCC([NH])(O)c1ccc(C#N)cc1 + [H]	430
O-H	C=CCC(N)([O])c1ccc(C#N)cc1 + [H]	447
C-H	C=[C]CC(N)(O)c1ccc(C#N)cc1 + [H]	451
C-H	[CH]=CCC(N)(O)c1ccc(C#N)cc1 + [H]	466
C-H	C=CCC(N)(O)c1[c]cc(C#N)cc1 + [H]	475
C-H	C=CCC(N)(O)c1c[c]c(C#N)cc1 + [H]	479
C-C	C=CCC(N)(O)c1cc[c]cc1 + [C]#N	562

C=CCC(N)O

bond	radicals formed	bond dissociation enthalpy (kJ/mol)
C-C	[CH2]C=C + N[CH]O	306
C-H	C=C[CH]C(N)O + [H]	365
C-N	C=CC[CH]O + [NH2]	370
C-H	C=CC[C](N)O + [H]	394
C-O	C=CC[CH]N + [OH]	395
N-H	C=CCC([NH])O + [H]	426
C-C	[CH]=C + [CH2]C(N)O	428
O-H	C=CCC(N)[O] + [H]	448
C-H	C=[C]CC(N)O + [H]	451
C-H	[CH]=CCC(N)O + [H]	466

C=CCCC(N)(O)[N+](=O)[O-]

bond	radicals formed	bond dissociation enthalpy (kJ/mol)
C-N	C=CCC[C](N)O + O=[N+][O-]	258
C-C	[CH2]CC=C + N[C](O)[N+](=O)[O-]	299
C-C	[CH2]C=C + [CH2]C(N)(O)[N+](=O)[O-]	323
C-N	C=CCC[C](O)[N+](=O)[O-] + [NH2]	331
C-O	C=CCC[C](N)[N+](=O)[O-] + [OH]	354
C-H	C=C[CH]CC(N)(O)[N+](=O)[O-] + [H]	354
C-H	C=CC[CH]C(N)(O)[N+](=O)[O-] + [H]	419
C-C	[CH]=C + [CH2]CC(N)(O)[N+](=O)[O-]	419
N-H	C=CCCC([NH])(O)[N+](=O)[O-] + [H]	442
C-H	C=[C]CCC(N)(O)[N+](=O)[O-] + [H]	451
O-H	C=CCCC(N)([O])[N+](=O)[O-] + [H]	462
C-H	[CH]=CCCC(N)(O)[N+](=O)[O-] + [H]	464